## Conformers, computed (isolated molecules, atoms numbered as in the SMILES, hydrogens last, machine-learned potential, ±0.4 kJ/mol)

### CC(C)[C@]1(O)CCN[C@H]1S(N)(=O)=O

conformer,shape,energy above the lowest (kJ/mol)
1,C1-C2-C4-O5 67°; C2-C4-O5-H21 -177°; N8-C9-S10-N11 -173°; C9-S10-N11-H28 147°; hydrogen bond O5-H···O13 2.04 Å,0.00
2,C1-C2-C4-O5 -180°; C2-C4-O5-H21 60°; N8-C9-S10-N11 60°; C9-S10-N11-H28 52°; hydrogen bond O5-H···O13 2.12 Å; hydrogen bond N11-H···O5 2.18 Å,1.40
3,C1-C2-C4-O5 -60°; C2-C4-O5-H21 68°; N8-C9-S10-N11 -69°; C9-S10-N11-H28 -101°; hydrogen bond O5-H···O13 2.12 Å,8.61

### CC(C)[C@]1(O)CCN[C@@H]1S(N)(=O)=O

conformer,shape,energy above the lowest (kJ/mol)
1,C1-C2-C4-O5 -56°; C2-C4-O5-H21 172°; N8-C9-S10-N11 52°; C9-S10-N11-H28 111°,0.00
2,C1-C2-C4-O5 -55°; C2-C4-O5-H21 -66°; N8-C9-S10-N11 52°; C9-S10-N11-H28 77°,2.99
3,C1-C2-C4-O5 69°; C2-C4-O5-H21 -67°; N8-C9-S10-N11 57°; C9-S10-N11-H28 151°,6.47
4,C1-C2-C4-O5 67°; C2-C4-O5-H21 172°; N8-C9-S10-N11 -73°; C9-S10-N11-H28 -115°,7.02
5,C1-C2-C4-O5 165°; C2-C4-O5-H21 170°; N8-C9-S10-N11 52°; C9-S10-N11-H28 111°; hydrogen bond O5-H···N8 2.16 Å,13.28